**Reaction energies (calculated, isolated molecules, 298.15 K, from a machine-learned potential, ±1 kcal/mol)**

reaction,ΔH (kcal/mol),Gibbs energy of reaction (kcal/mol)
C[Si](C)(C)C1CSc2cnsc2C1NOC(N)=O + ClCl (chlorine) -> C[Si](C)(CCl)C1CSc2cnsc2C1NOC(N)=O + Cl (hydrogen chloride),-26.2,-25.3
C[Si](C)(C)C1CSc2cnsc2C1NOC(N)=O + O[N+](=O)[O-] (nitric acid) -> C[Si](C)(C)C1CSc2c([N+](=O)[O-])nsc2C1NOC(N)=O + O (water),-25.8,-24.1
C[Si](C)(C)C1CSc2cnsc2C1NOC(N)=O + ClCl (chlorine) -> C[Si](C)(C)C1CSc2c(Cl)nsc2C1NOC(N)=O + Cl (hydrogen chloride),-29.5,-28.8
C[Si](C)(C)C1CSc2cnsc2C1NOC(N)=O + ClCl (chlorine) -> C[Si](C)(C)C1CSc2cnsc2C1(Cl)NOC(N)=O + Cl (hydrogen chloride),-31.9,-30.4
C[Si](C)(C)C1CSc2cnsc2C1NOC(N)=O + O (water) -> C[Si](C)(C)C1CSc2cnsc2C1NOC(=O)O + N (ammonia),4.8,5.1
C[Si](C)(C)C1CSc2cnsc2C1NOC(N)=O + OO (hydrogen peroxide) -> C[Si](C)(C)C1CS(=O)c2cnsc2C1NOC(N)=O + O (water),-48.8,-47.1